Bond dissociation enthalpies of C=CC1CCN(S)CC1, calculated (isolated molecules, 298.15 K, ±0.5 kcal/mol)

| bond | radicals formed | bond dissociation enthalpy (kcal/mol) |
| --- | --- | --- |
| N-S | C=CC1CC[N]CC1 + sulfanyl radical, [SH] | 63.3 |
| S-H | C=CC1CCN([S])CC1 + hydrogen atom, [H] | 70.5 |
| C-H | C=C[C]1CCN(S)CC1 + hydrogen atom, [H] | 84.1 |
| C-H | C=CC1C[CH]N(S)CC1 + hydrogen atom, [H] | 94.2 |
| C-C | vinyl radical, [CH]=C + SN1CC[CH]CC1 | 100.2 |
| C-H | C=CC1[CH]CN(S)CC1 + hydrogen atom, [H] | 100.7 |
| C-H | C=[C]C1CCN(S)CC1 + hydrogen atom, [H] | 108.1 |
| C-H | [CH]=CC1CCN(S)CC1 + hydrogen atom, [H] | 111.1 |